# Bonds broken and formed (calculated, isolated molecules, 298.15 K, bond dissociation enthalpies in kJ/mol, ±2 kJ/mol)

ON=CC1NCCN1 + chlorine (ClCl) -> hydrogen chloride (Cl) + ON=CC1(Cl)NCCN1
Broken: H-C in ON=CC1NCCN1 300, Cl-Cl in chlorine (ClCl) 242
Formed: H-Cl in hydrogen chloride (Cl) 431, C-Cl in ON=CC1(Cl)NCCN1 263
ΔH = 542 - 694 = -152 kJ/mol